# Conformers (computed, gas phase, atoms numbered as in the SMILES, hydrogens last, machine-learned potential, ±0.1 kcal/mol)

## Nc1ccc(S)cc1N

conformer,shape,relative energy (kcal/mol)
1,H10-N1-C2-C3 -141°; C4-C5-S6-H14 -93°; C7-C8-N9-H16 -136°,0.00
2,H10-N1-C2-C3 -137°; C4-C5-S6-H14 39°; C7-C8-N9-H16 -15°,0.19
3,H10-N1-C2-C3 174°; C4-C5-S6-H14 95°; C7-C8-N9-H16 -123°,2.78
4,H10-N1-C2-C3 -175°; C4-C5-S6-H14 87°; C7-C8-N9-H16 1°,2.88

## O=Cc1cc(Br)ccc1S

conformer,shape,relative energy (kcal/mol)
1,O1-C2-C3-C4 179°; C8-C9-S10-H15 -180°,0.00
2,O1-C2-C3-C4 -1°; C8-C9-S10-H15 0°,2.48